## Calculated bond strengths (isolated molecules, 298.15 K, machine-learned potential, ±0.5 kcal/mol)

### C=CCC(=NO)S(C)(=O)=O

bond: radicals formed, bond dissociation enthalpy (kcal/mol)
- C-C: [CH]=C (vinyl radical) + [CH2]C(=NO)S(C)(=O)=O, 89.8
- C-C: [CH2]C=C (allyl radical) + CS(=O)(=O)[C]=NO, 85.3
- N-O: C=CCC(=[N])S(C)(=O)=O + [OH] (hydroxyl radical), 60.6
- C-S: C=CC[C]=NO + C[S](=O)=O, 72.5
- C-S: C=CCC(=NO)[S](=O)=O + [CH3] (methyl radical), 74.4
- C-H: [CH]=CCC(=NO)S(C)(=O)=O + [H] (hydrogen atom), 111.9
- C-H: C=[C]CC(=NO)S(C)(=O)=O + [H] (hydrogen atom), 109.3
- C-H: C=C[CH]C(=NO)S(C)(=O)=O + [H] (hydrogen atom), 79.1
- O-H: C=CCC(=N[O])S(C)(=O)=O + [H] (hydrogen atom), 85.5
- C-H: [CH2]S(=O)(=O)C(CC=C)=NO + [H] (hydrogen atom), 105.3

### C=CCC(=NO)SC

- C-C: [CH]=C (vinyl radical) + [CH2]C(=NO)SC, 90.4
- C-C: [CH2]C=C (allyl radical) + CS[C]=NO, 80.4
- N-O: C=CCC(=[N])SC + [OH] (hydroxyl radical), 60.0
- C-S: C=CC[C]=NO + C[S], 81.5
- C-S: C=CCC([S])=NO + [CH3] (methyl radical), 68.9
- C-H: [CH]=CCC(=NO)SC + [H] (hydrogen atom), 111.3
- C-H: C=[C]CC(=NO)SC + [H] (hydrogen atom), 108.7
- C-H: C=C[CH]C(=NO)SC + [H] (hydrogen atom), 86.3
- O-H: C=CCC(=N[O])SC + [H] (hydrogen atom), 86.0
- C-H: [CH2]SC(CC=C)=NO + [H] (hydrogen atom), 95.5